## Electron affinities of radicals, calculated (isolated molecules, 298.15 K, ±3 kJ/mol)

radical,anion,electron affinity (kJ/mol)
CCc1cccc([N]C(=O)CC(=O)O)c1,CCc1cccc([N-]C(=O)CC(=O)O)c1,338
CCc1cccc(NC(=O)[CH]C(=O)O)c1,CCc1cccc(NC(=O)[CH-]C(=O)O)c1,299
CCc1cccc(NC(=O)CC([O])=O)c1,CCc1cccc(NC(=O)CC(=O)[O-])c1,419